Bond lengths and angles of C=C[C@H]([SiH3])OC(=O)CCOC, calculated (isolated molecules, atoms numbered as in the SMILES, hydrogens last)

bond: length (Å)
C1=C2: 1.332
C2-C3: 1.490
C3-Si4: 1.901
C3-O5: 1.444
O5-C6: 1.343
C6=O7: 1.205
C6-C8: 1.507
C8-C9: 1.512
C9-O10: 1.410
O10-C11: 1.409

angle: value (degrees)
C1-C2-C3: 125.8
C2-C3-Si4: 111.2
C2-C3-O5: 109.2
Si4-C3-O5: 108.6
C3-O5-C6: 115.8
O5-C6-O7: 124.1
O5-C6-C8: 111.7
O7-C6-C8: 124.2
C6-C8-C9: 109.5
C8-C9-O10: 107.2
C9-O10-C11: 111.7